# Conformers, calculated (isolated molecules, atoms numbered as in the SMILES, hydrogens last, from a machine-learned potential, ±0.4 kJ/mol)

## c1csc(-c2ccc(-c3cccs3)o2)c1

| conformer | shape | ΔE (kJ/mol) |
| --- | --- | --- |
| 1 | S3-C4-C5-C6 0°; C7-C8-C9-C10 -180° | 0.00 |
| 2 | S3-C4-C5-C6 180°; C7-C8-C9-C10 -180° | 0.94 |
| 3 | S3-C4-C5-C6 -180°; C7-C8-C9-C10 -1° | 2.40 |

## Brc1ccc(-c2cccs2)s1

| conformer | shape | ΔE (kJ/mol) |
| --- | --- | --- |
| 1 | C4-C5-C6-C7 180° | 0.00 |
| 2 | C4-C5-C6-C7 -34° | 1.74 |